Deprotonation enthalpies of O=C(S)CCCO, calculated (isolated molecules, 298.15 K, ±1.8 kJ/mol):

ion formed: atom; deprotonation enthalpy (kJ/mol)
- O=C([S-])CCCO: S; 1373.9
- O=C(S)[CH-]CCO: C; 1459.4
- O=C(S)CCC[O-]: O; 1541.4